## Geometry, computed (isolated molecules, Å, at the energy minimum)

54
C16H30FN3OS3
F -1.449 1.672 -2.777
H 1.440 -2.117 2.121
H 1.965 -3.059 0.368
S -4.087 0.856 -1.563
N 0.573 -0.957 -0.042
C -1.423 0.391 -0.802
C 1.923 -0.350 -0.035
H -1.787 -0.477 -1.352
H 3.382 1.024 1.900
C 2.264 -1.429 2.313
H -3.627 -2.542 1.165
H 0.189 0.611 -3.728
C 0.408 0.273 -2.715
S -1.633 -1.391 1.430
C 3.902 0.207 1.397
C -2.544 2.239 1.928
H -2.401 2.325 -0.778
H 0.590 2.816 -1.952
H 3.606 -0.140 -1.330
H -2.619 -2.766 -0.294
H 1.150 -4.026 -0.772
C 1.920 0.401 -2.517
C 2.906 -0.893 1.035
H -3.257 2.579 2.684
C -2.661 1.306 -0.494
C -2.984 -2.052 0.434
H -0.973 2.118 3.395
H 2.183 1.448 -2.365
H -2.133 3.137 1.458
H -0.368 2.761 -0.610
H -4.261 1.915 0.727
H 2.577 -1.489 -1.728
H 3.016 -1.946 2.910
N 0.200 2.215 -1.239
C 2.562 -0.443 -1.423
H 3.473 -1.706 0.566
N 1.399 -3.104 -0.460
H 2.388 0.110 -3.460
H 4.404 0.613 0.520
H -3.540 0.434 1.311
H -1.838 0.600 3.141
H -3.435 0.832 -2.727
C 0.364 -2.210 -0.593
H -3.554 -1.270 -0.060
S -0.032 1.034 1.623
H 1.757 0.707 0.167
C -1.446 1.483 2.643
C -0.505 1.139 -1.821
H 0.085 -0.765 -2.664
O -0.645 -2.516 -1.209
C -3.306 1.413 0.898
H 1.855 -0.616 2.908
C -0.642 -0.223 0.395
H 4.668 -0.173 2.074
SMILES: CS[C@]12SCCC[C@H](S)[C@H]1[C@](N)(F)CCC[C@H](C(C)C)N2C(N)=O

54
C16H30FN3OS3
C 0.913 1.113 -2.766
C -1.057 0.915 -1.125
H 1.245 1.733 -3.600
S -0.469 -1.032 2.024
C 1.605 -2.374 0.170
C 0.483 -0.015 0.788
H -2.345 3.393 -1.461
H -2.912 0.445 0.937
H 2.430 -2.608 -0.494
H 1.722 -0.558 3.703
H 1.937 1.779 -0.961
C -2.570 1.254 -1.051
H -4.374 0.698 -0.012
H -2.324 -2.357 1.511
H 2.995 1.262 -2.262
F 2.364 -1.221 -2.236
H 0.609 0.838 3.878
C -0.390 1.705 -2.251
H -0.223 2.724 -1.907
H 1.073 -4.421 -0.075
N 3.565 -0.444 -0.476
N -0.315 1.028 0.154
H 0.193 -3.315 -1.114
H 0.384 -1.144 -1.013
H -3.987 2.860 -1.096
H 4.219 0.233 -0.842
H -1.036 -0.140 -1.397
H -0.296 -3.863 1.843
C 1.154 -0.949 -0.268
H -2.807 3.030 0.196
C -0.629 -3.536 0.856
H 3.580 -2.816 1.394
H -1.023 2.965 2.664
H -3.328 -0.668 -0.370
O -0.235 3.331 0.335
H 0.737 0.121 -3.186
H 2.359 1.076 3.989
N -1.052 2.152 2.076
C -0.489 2.259 0.844
C 2.297 -0.335 -1.123
H -1.094 1.753 -3.086
C 1.572 0.499 3.504
C -1.373 -2.220 0.998
S 2.344 -2.559 1.839
C -2.935 2.724 -0.840
C 0.556 -3.461 -0.091
H -1.323 -4.294 0.484
C -3.334 0.378 -0.066
H -1.595 -1.772 0.031
H -1.239 1.245 2.469
S 1.801 0.878 1.762
C 2.058 1.033 -1.749
H 3.481 -0.312 0.523
H -2.921 0.990 -2.054
SMILES: CS[C@]12SCCC[C@H](S)[C@@H]1[C@@](N)(F)CCC[C@H](C(C)C)N2C(N)=O